Reaction energies, calculated (isolated molecules, 298.15 K, from a machine-learned potential, ±2 kJ/mol)

| reaction | type | heat of reaction (kJ/mol) | ΔG (kJ/mol) |
| --- | --- | --- | --- |
| Brc1ncn[nH]1 + chlorine, ClCl ⇌ Clc1n[nH]c(Br)n1 + hydrogen chloride, Cl | chlorination of the aromatic ring | -109.4 | -107.4 |
| Brc1ncn[nH]1 + nitric acid, O[N+](=O)[O-] ⇌ O=[N+]([O-])c1n[nH]c(Br)n1 + water, O | nitration of the aromatic ring with nitric acid | -85.6 | -80.7 |
| Brc1ncn[nH]1 + hydrogen chloride, Cl ⇌ Clc1ncn[nH]1 + hydrogen bromide, Br | exchange of bromine for chlorine | 3.4 | 3.4 |